Reaction thermochemistry, computed (gas phase, 298.15 K, ±0.8 kcal/mol):

reaction: type | heat of reaction (kcal/mol)
CC(C)(C)C1CC(CO)CCC1=O + O -> CC(C)(C)C1CC(CO)CCC1(O)O: hydration of the carbonyl group | -1.9
CC(C)(C)C1CC(CO)CCC1=O + ClCl -> CC(C)(C)C1CC(CO)CC(Cl)C1=O + Cl: chlorination of a saturated carbon | -28.9
CC(C)(C)C1CC(F)CCC1=O + C -> CC(C)C + CC1CC(F)CCC1=O: exchange of groups with methane | 1.7
CC(C)(C)C1CC(F)CCC1=O + ClCl -> CC(C)(CCl)C1CC(F)CCC1=O + Cl: chlorination of a saturated carbon | -29.1
CC(C)(C)C1CC(O)CCC1=O + CN -> CN=C1CCC(O)CC1C(C)(C)C + O: imine formation with methylamine | 1.1
CC(C)(C)C1CC(O)CCC1=O -> CC(C)(C)C1CC(=O)CCC1=O + [H][H]: loss of hydrogen from the alcohol | 16.2
CC(C)(C)C1CC([N+](=O)[O-])CCC1=O + [H][H] -> CC(C)(C)C1CC([N+](=O)[O-])CCC1O: hydrogenation of the C=O bond | -15.2
CC(C)(C)C1CC([N+](=O)[O-])CCC1=O + 3 [H][H] -> CC(C)(C)C1CC(N)CCC1=O + 2 O: reduction of the nitro group with hydrogen | -103.5
CC(C)(C)C1CC(c2ccccc2)CCC1=O + C -> CC + CC(C)C1CC(c2ccccc2)CCC1=O: exchange of groups with methane | 3.4
CC(C)(C)C1CC(c2ccccc2)CCC1=O + ClCl -> CC(C)(C)C1CC(c2ccc(Cl)cc2)CCC1=O + Cl: chlorination of the aromatic ring | -26.7
CC(C)(C)C1CCC(=O)C(Br)C1 + C#N -> CC(C)(C)C1CCC(O)(C#N)C(Br)C1: addition of hydrogen cyanide to the carbonyl group | -15.0
CC(C)(C)C1CCC(=O)C(Br)C1 -> CC(C)(C)C1C=CC(=O)CC1 + Br: loss of hydrogen bromide | 12.0
CC(C)(C)C1CCC(=O)C(C#N)C1 + C -> CC + CC(C)C1CCC(=O)C(C#N)C1: exchange of groups with methane | 4.0
CC(C)(C)C1CCC(=O)C(C#N)C1 + CO -> COC1(O)CCC(C(C)(C)C)CC1C#N: addition of methanol to the carbonyl group | -12.4
CC(C)(C)C1CCC(=O)C(C(=O)O)C1 + CN -> CNC(=O)C1CC(C(C)(C)C)CCC1=O + O: condensation of the acid with methylamine | -8.8
CC(C)(C)C1CCC(=O)C(C(=O)O)C1 + ClCl -> CC(C)(C)C1(Cl)CCC(=O)C(C(=O)O)C1 + Cl: chlorination of a saturated carbon | -31.4
CC(C)(C)C1CCC(=O)C(C(F)(F)F)C1 + ClCl -> CC(C)(C)C1CCC(=O)C(C(F)(F)F)C1Cl + Cl: chlorination of a saturated carbon | -25.7
CC(C)(C)C1CCC(=O)C(C(F)(F)F)C1 + NO -> CC(C)(C)C1CCC(=NO)C(C(F)(F)F)C1 + O: oxime formation | -11.7
CC(C)(C)C1CCC(=O)C(C(N)=O)C1 + CN -> CN=C1CCC(C(C)(C)C)CC1C(N)=O + O: imine formation with methylamine | -1.2
CC(C)(C)C1CCC(=O)C(C(N)=O)C1 + ClCl -> CC(C)(C)C1CC(C(N)=O)C(=O)CC1Cl + Cl: chlorination of a saturated carbon | -29.1
CC(C)(C)C1CCC(=O)C(C=O)C1 + OO -> CC(C)(C)C1CCC(=O)C(C(=O)O)C1 + O: oxidation of the C(=O)-H group with hydrogen peroxide | -88.7
CC(C)(C)C1CCC(=O)C(C=O)C1 + C -> CC + CC(C)C1CCC(=O)C(C=O)C1: exchange of groups with methane | 4.0
CC(C)(C)C1CCC(=O)C(CN)C1 + C -> CC + CC(C)C1CCC(=O)C(CN)C1: exchange of groups with methane | 3.9
CC(C)(C)C1CCC(=O)C(CN)C1 + C#N -> CC(C)(C)C1CCC(O)(C#N)C(CN)C1: addition of hydrogen cyanide to the carbonyl group | -15.7